**Geometry (calculated, gas phase, Å, at the energy minimum)**

**CS(=O)(=O)[C@@H]1CCC[C@H](S(C)(=O)=O)O1, C7H14O5S2**

28
C7H14O5S2
C 3.2419 0.5870 -0.0832
S 2.4561 -0.9612 -0.3836
O 2.1539 -1.0555 -1.7802
O 3.1954 -2.0015 0.2694
C 0.9075 -0.8129 0.5181
C 0.0593 -2.0529 0.3097
C -1.3097 -1.8302 0.9479
C -1.9361 -0.5380 0.4275
C -0.9584 0.5991 0.6466
S -1.5160 2.1867 0.0122
C -1.5273 1.9662 -1.7374
O -2.8609 2.3558 0.4785
O -0.5095 3.1527 0.3325
O 0.2850 0.3544 0.0237
H 4.1820 0.5467 -0.6286
H 3.4260 0.6905 0.9825
H 2.6068 1.3837 -0.4576
H 1.1754 -0.6842 1.5739
H -0.0435 -2.2199 -0.7638
H 0.5677 -2.9129 0.7424
H -1.2031 -1.7698 2.0342
H -1.9627 -2.6755 0.7367
H -2.1395 -0.6349 -0.6407
H -2.8720 -0.3097 0.9336
H -0.8215 0.7985 1.7183
H -1.7412 2.9507 -2.1469
H -2.3088 1.2647 -2.0123
H -0.5468 1.6222 -2.0534

Rotational constants (GHz): 1.010, 0.360, 0.304

**C=CC(=C)CO/C=C/c1ccc(OC)cc1, C14H16O2**

32
C14H16O2
C 0.8751 4.8100 1.9596
C 1.8776 4.8796 1.0753
C 2.2512 3.8305 0.1286
C 3.2744 4.0052 -0.7164
C 1.4391 2.5714 0.1596
O 1.9240 1.6560 -0.7995
C 1.2888 0.4606 -0.8500
C 0.2403 0.0622 -0.1177
C -0.3761 -1.2641 -0.2393
C 0.3049 -2.3814 -0.7460
C -0.3190 -3.6084 -0.8650
C -1.6486 -3.7656 -0.4665
O -2.1708 -5.0128 -0.6190
C -3.5075 -5.1971 -0.1983
C -2.3385 -2.6792 0.0587
C -1.6953 -1.4468 0.1664
H 0.6681 5.6340 2.6256
H 0.2391 3.9400 2.0456
H 2.4822 5.7779 1.0347
H 3.5612 3.2389 -1.4186
H 3.8347 4.9297 -0.7048
H 1.4884 2.1192 1.1562
H 0.3883 2.8019 -0.0468
H 1.7436 -0.1731 -1.5981
H -0.2223 0.7397 0.5869
H 1.3446 -2.2955 -1.0305
H 0.2102 -4.4686 -1.2497
H -4.1901 -4.5553 -0.7584
H -3.6160 -4.9961 0.8690
H -3.7444 -6.2368 -0.3971
H -3.3630 -2.7702 0.3845
H -2.2443 -0.6059 0.5710

Rotational constants (GHz): 1.818, 0.157, 0.146